Enthalpies of isomers of C14H16FN, computed (gas phase, 298.15 K, machine-learned potential, ±1.1 kJ/mol):

| isomer | ΔH relative to the lowest isomer listed (kJ/mol) |
| --- | --- |
| Cc1cc(F)c(C#N)c(C/C=C/C(C)C)c1 | 0 |
| Cc1cc(F)c(C#N)c(C/C=C\C(C)C)c1 | 4 |